Calculated proton affinities (isolated molecules, 298.15 K, from a machine-learned potential, ±0.4 kcal/mol)

C#CPCC1CC1:

ion formed,atom,proton affinity (kcal/mol)
C#C[PH2+]CC1CC1,P,210.9

C=C(C)CP:

ion formed,atom,proton affinity (kcal/mol)
C=C(C)C[PH3+],P,207.1

C=C(C)CPO:

ion formed,atom,proton affinity (kcal/mol)
C=C(C)C[PH2+]O,P,213.2
C=C(C)CP[OH2+],O,190.1